Calculated bonds broken and formed (isolated molecules, 298.15 K, bond dissociation enthalpies in kcal/mol, from a machine-learned potential, ±0.6 kcal/mol)

O=C(CC1CO1)Oc1ccccc1 + BrBr → O=C(CBr)Oc1ccccc1 + BrC1CO1: ΔH 0.6 kcal/mol
  broken: C-C in O=C(CC1CO1)Oc1ccccc1 91.6, Br-Br in BrBr 46.0
  formed: C-Br in O=C(CBr)Oc1ccccc1 62.8, C-Br in BrC1CO1 74.2